Acidities of CC(=O)c1cc(B(O)O)c(CC(C)(C)C)cc1SCF (calculated, isolated molecules, 298.15 K, ±3 kJ/mol)

ion formed: atom, deprotonation enthalpy (kJ/mol)
- CC(=O)c1cc(B([O-])O)c(CC(C)(C)C)cc1SCF: O, 1413.8
- [CH2-]C(=O)c1cc(B(O)O)c(CC(C)(C)C)cc1SCF: C, 1470.3